Computed conformers (isolated molecules, atoms numbered as in the SMILES, hydrogens last, ±0.1 kcal/mol)

C[S@](=O)C(=C=O)Cc1ccc(Cl)cc1:

conformer: shape | ΔE (kcal/mol)
- 1: C1-S2-C4-C5 -122°; S2-C4-C7-C8 -87°; C4-C7-C8-C9 133° | 0.00
- 2: C1-S2-C4-C5 -109°; S2-C4-C7-C8 -74°; C4-C7-C8-C9 110° | 0.09
- 3: C1-S2-C4-C5 93°; S2-C4-C7-C8 70°; C4-C7-C8-C9 -108° | 1.82
- 4: C1-S2-C4-C5 -146°; S2-C4-C7-C8 62°; C4-C7-C8-C9 20° | 2.14
- 5: C1-S2-C4-C5 110°; S2-C4-C7-C8 -52°; C4-C7-C8-C9 133° | 2.91

C[S@](=O)C(=C=O)Cc1ccc(F)cc1:

- 1: C1-S2-C4-C5 -125°; S2-C4-C7-C8 111°; C4-C7-C8-C9 -64° | 0.00
- 2: C1-S2-C4-C5 -120°; S2-C4-C7-C8 -86°; C4-C7-C8-C9 128° | 0.01
- 3: C1-S2-C4-C5 13°; S2-C4-C7-C8 -107°; C4-C7-C8-C9 -127° | 0.47
- 4: C1-S2-C4-C5 95°; S2-C4-C7-C8 67°; C4-C7-C8-C9 -105° | 1.80

C[S@](=O)CC(=C=O)CCO:

- 1: C1-S2-C4-C5 60°; S2-C4-C5-C6 -107°; C4-C5-C8-C9 -120°; C5-C8-C9-O10 52°; C8-C9-O10-H20 38°; hydrogen bond O10-H···O3 1.86 Å | 0.00
- 2: C1-S2-C4-C5 173°; S2-C4-C5-C6 73°; C4-C5-C8-C9 66°; C5-C8-C9-O10 -66°; C8-C9-O10-H20 93°; hydrogen bond O10-H···O3 1.80 Å | 0.13
- 3: C1-S2-C4-C5 55°; S2-C4-C5-C6 -119°; C4-C5-C8-C9 55°; C5-C8-C9-O10 -60°; C8-C9-O10-H20 -39°; hydrogen bond O10-H···O3 1.93 Å | 0.59
- 4: C1-S2-C4-C5 153°; S2-C4-C5-C6 -98°; C4-C5-C8-C9 -75°; C5-C8-C9-O10 -56°; C8-C9-O10-H20 80°; hydrogen bond O10-H···O3 1.99 Å | 1.06

C[S@](=O)CC(=C=O)[S@](C)=O:

- 1: C1-S2-C4-C5 69°; S2-C4-C5-C6 45°; C4-C5-S8-C9 -172° | 0.00
- 2: C1-S2-C4-C5 176°; S2-C4-C5-C6 80°; C4-C5-S8-C9 75° | 2.54
- 3: C1-S2-C4-C5 70°; S2-C4-C5-C6 -102°; C4-C5-S8-C9 -122° | 2.76